Heats of reaction (computed, isolated molecules, 298.15 K, ±0.8 kcal/mol):

| reaction | type | ΔH (kcal/mol) | ΔG (kcal/mol) | log10 K |
| --- | --- | --- | --- | --- |
| COC(=O)C1CC(=O)N([N+](=O)[O-])C1 + chlorine (ClCl) → COC(=O)C1CC(=O)N([N+](=O)[O-])C1Cl + hydrogen chloride (Cl) | chlorination of a saturated carbon | -28.8 | -27.9 | 20.5 |
| COC(=O)C1CC(=O)N([N+](=O)[O-])C1 + chlorine (ClCl) → COC(=O)C1(Cl)CC(=O)N([N+](=O)[O-])C1 + hydrogen chloride (Cl) | chlorination of a saturated carbon | -25.8 | -25.1 | 18.4 |
| COC(=O)C1CC(=O)N([N+](=O)[O-])C1 + methane (C) → CC1CC(=O)N([N+](=O)[O-])C1 + methyl formate (COC=O) | exchange of groups with methane | 6.9 | 5.0 | -3.6 |
| COC(=O)C1CC(=O)N([N+](=O)[O-])C1 + water (O) → methanol (CO) + O=C(O)C1CC(=O)N([N+](=O)[O-])C1 | hydrolysis of the C(=O)-O bond | 5.5 | 4.3 | -3.2 |
| COC(=O)C1CNC(=O)C1 + methane (C) → CC1CNC(=O)C1 + methyl formate (COC=O) | exchange of groups with methane | 7.8 | 6.0 | -4.4 |
| COC(=O)C1CNC(=O)C1 + chlorine (ClCl) → O=C1CC(C(=O)OCCl)CN1 + hydrogen chloride (Cl) | chlorination of a saturated carbon | -28.0 | -27.2 | 19.9 |
| COC(=O)C1CNC(=O)C1 + water (O) → methanol (CO) + O=C1CC(C(=O)O)CN1 | hydrolysis of the C(=O)-O bond | 5.2 | 4.0 | -2.9 |
| COC(=O)C1CNC(=O)C1 + chlorine (ClCl) → COC(=O)C1CC(=O)NC1Cl + hydrogen chloride (Cl) | chlorination of a saturated carbon | -32.5 | -31.6 | 23.2 |
| COC(=O)N1CC(Br)CC1=O + chlorine (ClCl) → COC(=O)N1C(=O)CC(Br)C1Cl + hydrogen chloride (Cl) | chlorination of a saturated carbon | -30.5 | -29.8 | 21.8 |
| COC(=O)N1CC(Br)CC1=O + hydrogen chloride (Cl) → COC(=O)N1CC(Cl)CC1=O + hydrogen bromide (Br) | exchange of bromine for chlorine | 1.7 | 1.7 | -1.2 |
| COC(=O)N1CC(Br)CC1=O + chlorine (ClCl) → O=C1CC(Br)CN1C(=O)OCCl + hydrogen chloride (Cl) | chlorination of a saturated carbon | -27.9 | -26.8 | 19.7 |
| COC(=O)N1CC(Br)CC1=O + water (O) → methanol (CO) + O=C(O)N1CC(Br)CC1=O | hydrolysis of the C(=O)-O bond | -0.9 | -1.5 | 1.1 |
| COC(=O)N1CC(Br)CC1=O + ammonia (N) → COC(=O)N1CC(N)CC1=O + hydrogen bromide (Br) | exchange of bromine for amino | 2.7 | 3.2 | -2.3 |
| COC(=O)N1CC(Br)CC1=O → COC(=O)N1C=CCC1=O + hydrogen bromide (Br) | loss of hydrogen bromide | 13.9 | 2.9 | -2.1 |
| COC(=O)N1CC(Br)CC1=O → COC(=O)N1CC=CC1=O + hydrogen bromide (Br) | loss of hydrogen bromide | 11.9 | 1.0 | -0.8 |
| COC(=O)N1CC(C#N)CC1=O + water (O) → COC(=O)N1CC(C(N)=O)CC1=O | addition of water to the C≡N bond | -19.5 | -8.5 | 6.2 |
| COC(=O)N1CC(C#N)CC1=O + chlorine (ClCl) → COC(=O)N1CC(C#N)C(Cl)C1=O + hydrogen chloride (Cl) | chlorination of a saturated carbon | -24.6 | -23.9 | 17.5 |
| COC(=O)N1CC(C#N)CC1=O + water (O) → methanol (CO) + N#CC1CC(=O)N(C(=O)O)C1 | hydrolysis of the C(=O)-O bond | -0.4 | -0.9 | 0.7 |
| COC(=O)N1CC(C#N)CC1=O + chlorine (ClCl) → COC(=O)N1CC(Cl)(C#N)CC1=O + hydrogen chloride (Cl) | chlorination of a saturated carbon | -24.6 | -23.8 | 17.5 |
| COC(=O)N1CC(C#N)CC1=O + methane (C) → hydrogen cyanide (C#N) + COC(=O)N1CC(C)CC1=O | exchange of groups with methane | 5.7 | 5.5 | -4.0 |
| COC(=O)N1CC(C(=O)O)CC1=O + methylamine (CN) → CNC(=O)C1CC(=O)N(C(=O)OC)C1 + water (O) | condensation of the acid with methylamine | -7.6 | -6.9 | 5.1 |
| COC(=O)N1CC(C(=O)O)CC1=O → COC(=O)N1CCCC1=O + carbon dioxide (O=C=O) | loss of carbon dioxide | -7.2 | -17.9 | 13.1 |
| COC(=O)N1CC(C(=O)O)CC1=O + water (O) → methanol (CO) + O=C(O)C1CC(=O)N(C(=O)O)C1 | hydrolysis of the C(=O)-O bond | -1.3 | -1.9 | 1.4 |
| COC(=O)N1CC(C(=O)O)CC1=O + methane (C) → COC(=O)N1CC(C)CC1=O + formic acid (O=CO) | exchange of groups with methane | 7.1 | 5.3 | -3.9 |
| COC(=O)N1CC(C(=O)O)CC1=O + chlorine (ClCl) → COC(=O)N1CC(C(=O)O)C(Cl)C1=O + hydrogen chloride (Cl) | chlorination of a saturated carbon | -25.5 | -24.8 | 18.2 |
| COC(=O)N1CC(C(=O)O)CC1=O + chlorine (ClCl) → O=C(O)C1CC(=O)N(C(=O)OCCl)C1 + hydrogen chloride (Cl) | chlorination of a saturated carbon | -27.8 | -26.8 | 19.6 |
| COC(=O)N1CC(C(=O)O)CC1=O + methanol (CO) → COC(=O)C1CC(=O)N(C(=O)OC)C1 + water (O) | esterification with methanol | -5.3 | -4.1 | 3.0 |
| COC(=O)N1CC(C(C)(C)C)CC1=O + methane (C) → ethane (CC) + COC(=O)N1CC(C(C)C)CC1=O | exchange of groups with methane | 3.7 | 2.3 | -1.7 |
| COC(=O)N1CC(C(C)(C)C)CC1=O + water (O) → CC(C)(C)C1CC(=O)N(C(=O)O)C1 + methanol (CO) | hydrolysis of the C(=O)-O bond | -1.9 | -2.5 | 1.8 |
| COC(=O)N1CC(C(C)(C)C)CC1=O + chlorine (ClCl) → COC(=O)N1CC(Cl)(C(C)(C)C)CC1=O + hydrogen chloride (Cl) | chlorination of a saturated carbon | -29.9 | -28.9 | 21.2 |
| COC(=O)N1CC(C(C)(C)C)CC1=O + chlorine (ClCl) → COC(=O)N1C(=O)CC(C(C)(C)C)C1Cl + hydrogen chloride (Cl) | chlorination of a saturated carbon | -29.3 | -28.5 | 20.9 |